# Reaction enthalpies from bond strengths (calculated, isolated molecules, 298.15 K, bond dissociation enthalpies in kcal/mol, machine-learned potential, ±0.6 kcal/mol)

COC(=O)c1cccc2cc(SC)[nH]c12 + S → COC(=O)c1cccc2cc(S)[nH]c12 + CS
Broken: C-S in COC(=O)c1cccc2cc(SC)[nH]c12 93.2, S-H in S 90.9
Formed: C-S in COC(=O)c1cccc2cc(S)[nH]c12 94.5, S-H in CS 86.1
ΔH = 184.1 - 180.6 = 3.5 kcal/mol

COC(=O)c1cccc2cc[nH]c12 + OO → O=C(O)c1cccc2cc[nH]c12 + COO
Broken: C-O in COC(=O)c1cccc2cc[nH]c12 101.2, O-O in OO 50.1
Formed: C-O in O=C(O)c1cccc2cc[nH]c12 110.2, O-O in COO 44.1
ΔH = 151.3 - 154.3 = -3.0 kcal/mol

COc1cc2cccc(C(=O)O)c2[nH]1 + N → COc1cc2cccc(C(N)=O)c2[nH]1 + O
Broken: C-O in COc1cc2cccc(C(=O)O)c2[nH]1 110.2, N-H in N 107.2
Formed: C-N in COc1cc2cccc(C(N)=O)c2[nH]1 99.2, O-H in O 118.6
ΔH = 217.4 - 217.8 = -0.4 kcal/mol

COc1cc2cccc(C(C)=O)c2[nH]1 + ClCl → CC(=O)c1cccc2cc(OCCl)[nH]c12 + Cl
Broken: C-H in COc1cc2cccc(C(C)=O)c2[nH]1 99.0, Cl-Cl in ClCl 57.8
Formed: C-Cl in CC(=O)c1cccc2cc(OCCl)[nH]c12 82.8, H-Cl in Cl 103.0
ΔH = 156.8 - 185.8 = -29.0 kcal/mol